# Reaction enthalpies from bond strengths, calculated (gas phase, 298.15 K, bond dissociation enthalpies in kcal/mol, ±0.5 kcal/mol)

Cc1ccc(Br)nc1N + hydrogen fluoride, F -> NF + Cc1ccc(Br)nc1
Broken: N-C in Cc1ccc(Br)nc1N 106.7, F-H in hydrogen fluoride, F 136.3
Formed: N-F in NF 69.7, C-H in Cc1ccc(Br)nc1 108.0
ΔH = 243.0 - 177.7 = 65.3 kcal/mol

CC(=O)NC1C=C1C1CCC1 + ammonia, N -> NC1C=C1C1CCC1 + acetamide, CC(N)=O
Broken: C-N in CC(=O)NC1C=C1C1CCC1 99.7, N-H in ammonia, N 107.2
Formed: C-N in NC1C=C1C1CCC1 88.2, N-H in acetamide, CC(N)=O 111.6
ΔH = 206.9 - 199.8 = 7.1 kcal/mol

CC(C#N)c1ccco1 + hydrogen chloride, Cl -> N#CC(Cl)c1ccco1 + methane, C
Broken: C-C in CC(C#N)c1ccco1 67.9, Cl-H in hydrogen chloride, Cl 103.0
Formed: C-Cl in N#CC(Cl)c1ccco1 56.3, C-H in methane, C 104.7
ΔH = 170.9 - 161.0 = 9.9 kcal/mol